Proton affinities (computed, isolated molecules, 298.15 K, from a machine-learned potential, ±2 kJ/mol):

O=CCC=Cc1ccncc1

ion formed: atom, proton affinity (kJ/mol)
O=CCC=Cc1cc[nH+]cc1: N, 955.3
[OH+]=CCC=Cc1ccncc1: O, 796.2

O=P(O)(O)C=CCF

OP(O)(=[OH+])C=CCF: O, 873.0
O=P(O)([OH2+])C=CCF: O, 736.3

O=P(O)(O)C=CCS

OP(O)(=[OH+])C=CCS: O, 865.1
O=P(O)([OH2+])C=CCS: O, 737.0

O=S(=O)(O)OC=CCO

O=S(=O)(O)OC=CC[OH2+]: O, 811.8